Calculated conformers (isolated molecules, atoms numbered as in the SMILES, hydrogens last, ±0.1 kcal/mol)

C[C@H]1CCC[C@H](C(N)=O)O1:

| conformer | shape | energy above the lowest (kcal/mol) |
| --- | --- | --- |
| 1 | C5-C6-C7-N8 -155°; C6-C7-N8-H22 -177°; C1 on C2 equatorial; C7 on C6 axial | 0.00 |
| 2 | C5-C6-C7-N8 -135°; C6-C7-N8-H22 -173° | 3.71 |
| 3 | C5-C6-C7-N8 -114°; C6-C7-N8-H22 -9° | 4.14 |
| 4 | C5-C6-C7-N8 -126°; C6-C7-N8-H22 2° | 4.34 |
| 5 | C5-C6-C7-N8 64°; C6-C7-N8-H22 170°; C1 on C2 equatorial; C7 on C6 axial | 4.47 |

C[C@H]1CCC[C@@H](C(N)=O)O1:

| conformer | shape | energy above the lowest (kcal/mol) |
| --- | --- | --- |
| 1 | C5-C6-C7-N8 121°; C6-C7-N8-H22 180°; C1 on C2 equatorial; C7 on C6 equatorial | 0.00 |
| 2 | C5-C6-C7-N8 121°; C6-C7-N8-H22 4° | 5.17 |
| 3 | C5-C6-C7-N8 124°; C6-C7-N8-H22 -1° | 5.92 |

C[C@H]1CCC[C@H](C=O)O1:

| conformer | shape | energy above the lowest (kcal/mol) |
| --- | --- | --- |
| 1 | C5-C6-C7-O8 26°; C1 on C2 equatorial; C7 on C6 axial | 0.00 |
| 2 | C5-C6-C7-O8 -126°; C1 on C2 equatorial; C7 on C6 axial | 1.27 |
| 3 | C5-C6-C7-O8 49°; C1 on C2 axial; C7 on C6 equatorial | 1.68 |
| 4 | C5-C6-C7-O8 -122°; C1 on C2 axial; C7 on C6 equatorial | 4.16 |
| 5 | C5-C6-C7-O8 24° | 4.55 |

C[C@H]1CCC[C@@H](C=O)O1:

| conformer | shape | energy above the lowest (kcal/mol) |
| --- | --- | --- |
| 1 | C5-C6-C7-O8 -50°; C1 on C2 equatorial; C7 on C6 equatorial | 0.00 |
| 2 | C5-C6-C7-O8 121°; C1 on C2 equatorial; C7 on C6 equatorial | 2.39 |
| 3 | C5-C6-C7-O8 -36° | 5.11 |
| 4 | C5-C6-C7-O8 -35° | 5.90 |
| 5 | C5-C6-C7-O8 115° | 7.37 |

C[C@H]1CCC[C@H](CN)O1:

| conformer | shape | energy above the lowest (kcal/mol) |
| --- | --- | --- |
| 1 | C5-C6-C7-N8 -179°; C6-C7-N8-H23 -64°; C1 on C2 equatorial; C7 on C6 axial | 0.00 |
| 2 | C5-C6-C7-N8 -60°; C6-C7-N8-H23 -178°; C1 on C2 axial; C7 on C6 equatorial | 0.31 |
| 3 | C5-C6-C7-N8 69°; C6-C7-N8-H23 71°; C1 on C2 equatorial; C7 on C6 axial | 0.92 |
| 4 | C5-C6-C7-N8 66°; C6-C7-N8-H23 75°; C1 on C2 axial; C7 on C6 equatorial | 1.20 |
| 5 | C5-C6-C7-N8 64°; C6-C7-N8-H23 -62°; C1 on C2 axial; C7 on C6 equatorial | 1.27 |

C[C@H]1CCC[C@@H](CN)O1:

| conformer | shape | energy above the lowest (kcal/mol) |
| --- | --- | --- |
| 1 | C5-C6-C7-N8 -176°; C6-C7-N8-H23 -176°; C1 on C2 equatorial; C7 on C6 equatorial | 0.00 |
| 2 | C5-C6-C7-N8 -180°; C6-C7-N8-H23 64°; C1 on C2 equatorial; C7 on C6 equatorial | 0.07 |
| 3 | C5-C6-C7-N8 60°; C6-C7-N8-H23 178°; C1 on C2 equatorial; C7 on C6 equatorial | 0.63 |
| 4 | C5-C6-C7-N8 63°; C6-C7-N8-H23 -65°; C1 on C2 equatorial; C7 on C6 equatorial | 0.77 |
| 5 | C5-C6-C7-N8 -63°; C6-C7-N8-H23 77°; C1 on C2 equatorial; C7 on C6 equatorial | 1.46 |